Computed electron affinities of radicals (gas phase, 298.15 K, ±3 kJ/mol):

| radical | anion | electron affinity (kJ/mol) |
| --- | --- | --- |
| C=CN(c1cnc([N]C)c(OC)n1)C(F)(F)c1nnc(N(C)C)[nH]1 | C=CN(c1cnc([N-]C)c(OC)n1)C(F)(F)c1nnc(N(C)C)[nH]1 | 273 |
| C=CN(c1cnc(NC)c(OC)n1)C(F)(F)C1=NN=C(N(C)C)[N]1 | C=CN(c1cnc(NC)c(OC)n1)C(F)(F)c1nnc(N(C)C)[n-]1 | 286 |